**Calculated geometry and vibrations (isolated molecules, Å, at the energy minimum)**

COC/C=C/C=C\C=C/CN, C9H15NO:

Harmonic vibrations (cm^-1): 31, 40, 61, 64, 82, 160, 166, 210, 225, 236, 267, 274, 322, 366, 408, 520, 545, 648, 686, 743, 800, 840, 862, 911, 932, 965, 979, 1001, 1014, 1040, 1063, 1073, 1092, 1144, 1176, 1188, 1198, 1235, 1258, 1268, 1282, 1301, 1333, 1356, 1390, 1406, 1424, 1479, 1481, 1500, 1504, 1506, 1522, 1619, 1665, 1681, 1700, 2956, 2978, 2995, 3051, 3056, 3110, 3140, 3143, 3148, 3149, 3175, 3185, 3206, 3490, 3574
Zero-point energy: 596 kJ/mol
Entropy at 298.15 K (vibrations below 60 cm^-1 counted as 60): 483.4 J/(mol K)
Rotational constants (GHz): 2.838, 0.305, 0.282

26
COC/C=C/C=C\C=C/CN C9H15NO
C -1.8386 -2.9203 3.3453
O -1.5282 -1.8917 2.4351
C -2.4020 -0.8007 2.5744
C -2.0670 0.2685 1.5911
C -1.0724 0.1950 0.6970
C -0.7939 1.2638 -0.2417
C 0.1830 1.2763 -1.1752
C 1.1513 0.2179 -1.3920
C 2.1104 0.2110 -2.3358
C 2.3986 1.2895 -3.3367
N 3.6701 1.9873 -3.1141
H -1.7600 -2.5707 4.3793
H -2.8511 -3.3014 3.1807
H -1.1241 -3.7216 3.1837
H -2.3431 -0.3975 3.5955
H -3.4412 -1.1276 2.4257
H -2.6947 1.1530 1.6300
H -0.4652 -0.6989 0.6816
H -1.4432 2.1301 -0.1793
H 0.2522 2.1526 -1.8058
H 1.1021 -0.6357 -0.7282
H 2.7810 -0.6418 -2.3660
H 1.6058 2.0340 -3.3514
H 2.4356 0.8576 -4.3376
H 3.6959 2.3383 -2.1646
H 4.4387 1.3330 -3.1910

COC/C=C/C=C\C=C\CN, C9H15NO:

Harmonic vibrations (cm^-1): 25, 50, 69, 80, 117, 125, 175, 184, 202, 235, 268, 294, 373, 401, 424, 478, 498, 539, 669, 765, 830, 853, 868, 933, 948, 961, 980, 996, 1016, 1027, 1067, 1102, 1141, 1153, 1168, 1185, 1192, 1218, 1248, 1273, 1288, 1312, 1325, 1331, 1357, 1391, 1418, 1455, 1477, 1495, 1499, 1510, 1519, 1628, 1657, 1694, 1699, 2990, 2991, 2997, 3053, 3061, 3087, 3142, 3146, 3148, 3150, 3156, 3164, 3173, 3505, 3595
Zero-point energy: 595 kJ/mol
Entropy at 298.15 K (vibrations below 60 cm^-1 counted as 60): 481.2 J/(mol K)
Rotational constants (GHz): 2.241, 0.303, 0.282

26
COC/C=C/C=C\C=C\CN C9H15NO
C 2.3871 2.1485 2.7816
O 2.8812 0.9495 3.3374
C 2.1023 -0.1748 2.9683
C 2.2416 -0.5226 1.5207
C 1.2131 -0.5666 0.6610
C 1.3609 -0.9125 -0.7392
C 0.3682 -0.9751 -1.6518
C -1.0373 -0.7146 -1.4095
C -1.9717 -0.8008 -2.3676
C -3.4257 -0.5483 -2.1409
N -3.9081 0.4622 -3.0831
H 1.3567 2.3321 3.1038
H 3.0227 2.9508 3.1436
H 2.4125 2.1312 1.6896
H 1.0465 -0.0008 3.2100
H 2.4663 -0.9906 3.5922
H 3.2460 -0.7393 1.1710
H 0.2216 -0.3341 1.0334
H 2.3693 -1.1366 -1.0668
H 0.6289 -1.2453 -2.6684
H -1.3491 -0.4435 -0.4072
H -1.6828 -1.0561 -3.3820
H -3.5856 -0.2912 -1.0876
H -3.9852 -1.4654 -2.3381
H -4.9059 0.5898 -2.9850
H -3.4734 1.3541 -2.8856

COC\C=C/C=C/C=C/COC, C10H16O2:

Harmonic vibrations (cm^-1): 19, 26, 54, 71, 95, 110, 132, 174, 195, 208, 236, 271, 302, 323, 375, 412, 424, 502, 514, 570, 638, 763, 824, 889, 942, 948, 956, 979, 993, 1000, 1026, 1026, 1094, 1132, 1151, 1157, 1184, 1185, 1192, 1213, 1222, 1244, 1270, 1303, 1314, 1321, 1335, 1345, 1382, 1396, 1450, 1477, 1478, 1495, 1497, 1499, 1503, 1518, 1519, 1633, 1688, 1696, 2993, 2996, 2999, 3022, 3060, 3062, 3087, 3092, 3134, 3143, 3143, 3144, 3145, 3150, 3167, 3171
Zero-point energy: 636 kJ/mol
Entropy at 298.15 K (vibrations below 60 cm^-1 counted as 60): 504.8 J/(mol K)
Rotational constants (GHz): 2.488, 0.229, 0.226

28
COC\C=C/C=C/C=C/COC C10H16O2
C -3.6479 -0.8811 2.6209
O -2.8343 -1.4278 3.6364
C -1.4601 -1.3948 3.2894
C -1.1328 -2.3833 2.2133
C -0.6297 -2.1123 0.9967
C -0.2890 -0.8061 0.4706
C 0.2177 -0.6299 -0.7659
C 0.5772 0.6620 -1.3102
C 1.0970 0.8385 -2.5338
C 1.4745 2.1710 -3.0977
O 2.8377 2.2314 -3.4773
C 3.7020 2.2268 -2.3616
H -3.5493 -1.4327 1.6829
H -3.3909 0.1676 2.4383
H -4.6749 -0.9418 2.9679
H -1.1731 -0.3781 3.0050
H -0.9247 -1.6518 4.2028
H -1.3512 -3.4153 2.4609
H -0.4502 -2.9454 0.3255
H -0.4469 0.0666 1.0929
H 0.3806 -1.4961 -1.3996
H 0.4113 1.5281 -0.6759
H 1.2789 -0.0219 -3.1698
H 0.9135 2.3715 -4.0102
H 1.2469 2.9617 -2.3725
H 3.4996 3.0821 -1.7088
H 3.6029 1.3102 -1.7755
H 4.7153 2.3009 -2.7444